**Computed heats of reaction (gas phase, 298.15 K, ±1 kcal/mol)**

reaction: reaction enthalpy (kcal/mol) | Gibbs energy of reaction (kcal/mol)
Nc1cccc(C(=O)CCc2ccccc2)c1 + chlorine (ClCl) -> Nc1ccc(Cl)c(C(=O)CCc2ccccc2)c1 + hydrogen chloride (Cl): -25.9 | -25.3